Calculated positions (Å) and forces (eV/Å, ±0.009), distorted molecules. Atoms in the order of the SMILES, hydrogens last

## CC(C)/C=C\C=C\c1ccco1

Energy above the relaxed shape: 1.112 eV

atom,x (Å),y (Å),z (Å),Fx (eV/Å),Fy (eV/Å),Fz (eV/Å)
C1,-0.653,-1.233,-3.337,0.446,0.097,-1.863
C2,-1.073,-0.129,-2.456,-1.263,-4.579,7.655
C3,-2.437,0.393,-2.652,-0.611,1.068,-1.475
C4,-0.061,0.830,-2.095,0.957,1.642,-1.384
C5,0.634,1.124,-0.984,-0.229,-0.317,0.134
C6,0.527,0.460,0.299,-0.007,-0.019,0.018
C7,1.273,0.826,1.359,0.026,0.042,-0.021
C8,1.221,0.210,2.658,0.002,-0.003,0.010
C9,1.902,0.467,3.813,-0.026,-0.014,-0.002
C10,1.433,-0.473,4.780,0.020,0.009,0.022
C11,0.506,-1.230,4.145,-0.023,-0.006,-0.029
O12,0.361,-0.832,2.853,0.019,-0.004,0.022
H13,-0.507,-0.725,-4.292,0.245,-0.502,-0.639
H14,0.287,-1.710,-3.063,-0.081,0.211,0.163
H15,-1.406,-2.008,-3.482,-0.070,0.206,0.159
H16,-1.230,-0.776,-1.330,0.361,1.457,-2.528
H17,-2.338,0.955,-3.583,-0.716,0.366,-0.259
H18,-3.197,-0.374,-2.804,0.244,-0.090,0.035
H19,-2.787,1.078,-1.882,0.262,-0.082,0.048
H20,0.136,1.424,-2.983,0.521,0.553,0.043
H21,1.353,1.935,-1.035,-0.055,-0.031,-0.062
H22,-0.171,-0.357,0.413,-0.024,-0.014,-0.033
H23,1.979,1.643,1.265,-0.005,-0.009,0.009
H24,2.643,1.236,3.947,0.009,0.004,0.002
H25,1.741,-0.572,5.806,-0.004,-0.002,-0.018
H26,-0.110,-2.054,4.453,0.004,0.014,-0.005

Bond to hydrogen, length, relaxed length, force on H away from its neighbour:
C1–H13 1.092 1.092 0.358
C1–H14 1.089 1.089 -0.121
C1–H15 1.090 1.090 -0.119
C2–H16 1.308 1.090 -2.940
C3–H17 1.092 1.092 0.344
C3–H18 1.090 1.090 -0.112
C3–H19 1.088 1.088 -0.102
C4–H20 1.086 1.086 0.362
C5–H21 1.085 1.085 -0.057
C6–H22 1.081 1.081 0.023
C7–H23 1.084 1.084 -0.011
C9–H24 1.076 1.076 0.009
C10–H25 1.076 1.076 -0.018
C11–H26 1.074 1.074 -0.014

## CC(=O)N/C(=C/c1ccc([N+](=O)[O-])cc1)C1CC1

Energy above the relaxed shape: 8.785 eV

atom,x (Å),y (Å),z (Å),Fx (eV/Å),Fy (eV/Å),Fz (eV/Å)
C1,-4.595,0.774,-2.186,4.306,-0.838,1.358
C2,-3.249,0.701,-1.089,-19.018,-0.820,8.916
O3,-3.804,0.505,0.155,3.824,1.339,-4.475
N4,-2.185,0.443,-1.510,10.707,-0.927,-4.206
C5,-0.932,0.416,-0.954,0.320,-2.932,8.720
C6,-0.759,0.043,0.518,-11.023,2.654,-9.570
C7,0.318,-0.055,1.178,7.756,-3.584,8.303
C8,1.555,0.652,1.083,-8.372,1.233,-6.471
C9,2.530,0.549,1.815,10.796,-1.046,7.420
C10,2.631,-0.383,2.900,-0.884,1.825,-3.245
N11,3.860,-0.487,3.644,-15.201,-10.436,4.322
O12,4.706,0.123,3.418,13.509,8.573,-2.527
O13,3.612,-1.367,4.553,2.710,1.158,-0.112
C14,1.551,-1.148,3.100,-2.637,-1.779,0.842
C15,0.363,-1.029,2.326,1.639,2.862,-1.701
C16,0.212,0.413,-1.689,4.451,2.921,-7.241
C17,0.367,-0.492,-3.063,-3.046,-2.925,6.475
C18,1.364,-0.560,-1.878,-3.723,-1.568,1.092
H19,-5.134,1.555,-1.767,-1.428,0.940,0.483
H20,-5.076,-0.189,-2.385,0.176,0.309,0.759
H21,-4.079,1.073,-3.051,0.019,0.674,-1.767
H22,-2.144,0.725,-2.439,0.634,-0.025,-2.403
H23,-1.866,-0.005,0.814,1.757,-0.541,0.910
H24,1.505,1.393,0.340,0.362,0.998,-0.988
H25,3.532,1.096,1.799,-1.765,-0.050,-0.838
H26,1.568,-1.846,3.929,-0.182,0.021,-0.213
H27,-0.538,-1.497,2.601,-0.737,-0.823,0.261
H28,0.507,1.478,-2.063,-0.262,-1.510,0.874
H29,0.688,-0.132,-3.927,1.077,1.810,-3.492
H30,-0.530,-1.263,-3.053,2.366,1.356,-0.311
H31,2.319,-0.171,-2.023,1.306,0.552,-0.098
H32,1.240,-1.405,-1.152,0.564,0.579,-1.075

Bond to hydrogen, length, relaxed length, force on H away from its neighbour:
C1–H19 1.037 1.087 1.645
C1–H20 1.095 1.089 -0.487
C1–H21 1.051 1.087 1.656
N4–H22 0.972 1.004 2.317
C6–H23 1.147 1.079 -1.438
C8–H24 1.051 1.079 1.385
C9–H25 1.142 1.078 -1.561
C14–H26 1.084 1.079 -0.179
C15–H27 1.052 1.081 1.066
C16–H28 1.167 1.084 -1.725
C17–H29 0.990 1.079 4.057
C17–H30 1.183 1.080 -2.681
C18–H31 1.041 1.080 1.418
C18–H32 1.121 1.078 -1.195